Bond dissociation enthalpies, calculated (gas phase, 298.15 K, ±2 kJ/mol)

C=CC(N=C=O)C(N)=O

{"bond": "N-H", "radicals_formed": "C=CC(N=C=O)C([NH])=O + [H] (hydrogen atom)", "bond_dissociation_enthalpy_kj_per_mol": 477}
{"bond": "C-H", "radicals_formed": "[CH]=CC(N=C=O)C(N)=O + [H] (hydrogen atom)", "bond_dissociation_enthalpy_kj_per_mol": 468}
{"bond": "C-H", "radicals_formed": "C=[C]C(N=C=O)C(N)=O + [H] (hydrogen atom)", "bond_dissociation_enthalpy_kj_per_mol": 464}
{"bond": "C-N", "radicals_formed": "C=CC([C]=O)N=C=O + [NH2] (amino radical)", "bond_dissociation_enthalpy_kj_per_mol": 421}
{"bond": "C-C", "radicals_formed": "[CH]=C (vinyl radical) + NC(=O)[CH]N=C=O", "bond_dissociation_enthalpy_kj_per_mol": 362}
{"bond": "C-H", "radicals_formed": "C=C[C](N=C=O)C(N)=O + [H] (hydrogen atom)", "bond_dissociation_enthalpy_kj_per_mol": 316}
{"bond": "C-N", "radicals_formed": "C=C[CH]C(N)=O + [N]=C=O", "bond_dissociation_enthalpy_kj_per_mol": 309}
{"bond": "C-C", "radicals_formed": "C=C[CH]N=C=O + N[C]=O", "bond_dissociation_enthalpy_kj_per_mol": 284}

C=CC(N=C=O)P(C)C

{"bond": "C-H", "radicals_formed": "[CH]=CC(N=C=O)P(C)C + [H] (hydrogen atom)", "bond_dissociation_enthalpy_kj_per_mol": 471}
{"bond": "C-H", "radicals_formed": "C=[C]C(N=C=O)P(C)C + [H] (hydrogen atom)", "bond_dissociation_enthalpy_kj_per_mol": 461}
{"bond": "C-H", "radicals_formed": "[CH2]P(C)C(C=C)N=C=O + [H] (hydrogen atom)", "bond_dissociation_enthalpy_kj_per_mol": 412}
{"bond": "C-C", "radicals_formed": "[CH]=C (vinyl radical) + CP(C)[CH]N=C=O", "bond_dissociation_enthalpy_kj_per_mol": 387}
{"bond": "C-H", "radicals_formed": "C=C[C](N=C=O)P(C)C + [H] (hydrogen atom)", "bond_dissociation_enthalpy_kj_per_mol": 326}
{"bond": "C-P", "radicals_formed": "C=CC(N=C=O)[P]C + [CH3] (methyl radical)", "bond_dissociation_enthalpy_kj_per_mol": 318}
{"bond": "C-N", "radicals_formed": "C=C[CH]P(C)C + [N]=C=O", "bond_dissociation_enthalpy_kj_per_mol": 317}
{"bond": "C-P", "radicals_formed": "C=C[CH]N=C=O + C[P]C", "bond_dissociation_enthalpy_kj_per_mol": 226}